Heats of reaction (calculated, gas phase, 298.15 K, ±4 kJ/mol)

reaction: heat of reaction (kJ/mol) | Gibbs energy of reaction (kJ/mol)
- CC#CC(O)=CC(=O)COc1ccccc1 + nitric acid (O[N+](=O)[O-]) ⇌ CC#CC(O)=CC(=O)COc1cccc([N+](=O)[O-])c1 + water (O): -126 | -118
- CC#CC(O)=CC(=O)COc1ccccc1 + methane (C) ⇌ C#CC(O)=CC(=O)COc1ccccc1 + ethane (CC): 37 | 37
- OCc1cccc2cc(C(F)(F)F)[nH]c12 + chlorine (ClCl) ⇌ OC(Cl)c1cccc2cc(C(F)(F)F)[nH]c12 + hydrogen chloride (Cl): -135 | -132
- OCc1cccc2cc(C(F)(F)F)[nH]c12 ⇌ O=Cc1cccc2cc(C(F)(F)F)[nH]c12 + hydrogen ([H][H]): 54 | 19
- CC(C)C1CCCC1C(N)=O + chlorine (ClCl) ⇌ CC(CCl)C1CCCC1C(N)=O + hydrogen chloride (Cl): -120 | -118
- CC(C)C1CCCC1C(N)=O + water (O) ⇌ CC(C)C1CCCC1C(=O)O + ammonia (N): 3 | 6